**Reaction enthalpies from bond strengths (computed, gas phase, 298.15 K, bond dissociation enthalpies in kcal/mol, ±0.5 kcal/mol)**

CC(C#N)C[N+](=O)[O-] + [H][H] → C + N#CCC[N+](=O)[O-]: ΔH -10.3 kcal/mol
  broken: C-C in CC(C#N)C[N+](=O)[O-] 84.3, H-H in [H][H] 104.1
  formed: C-H in C 104.7, C-H in N#CCC[N+](=O)[O-] 94.0